# Calculated geometry (gas phase, Å, at the energy minimum)

25
C10H11N3O
H 2.9504 1.3199 -1.6562
C -1.8677 -1.1310 0.7498
N 0.4225 -0.0840 0.9718
C 2.7819 1.2549 1.7085
H -3.4024 -1.3193 -2.2856
H 0.6104 -0.1747 1.9512
H -2.0514 -1.4029 1.7800
H 3.8356 1.5089 1.7840
C 1.2483 0.4636 0.0201
C -2.6267 -1.0779 -1.5697
H -1.3071 -0.1893 -3.0325
O -4.3624 -2.4250 1.2920
C -2.8303 -1.4153 -0.2235
N 0.7324 0.4488 -1.1895
H -4.7825 -2.2705 -0.6704
C -0.4959 -0.1635 -1.0390
C 3.1399 1.7473 -0.6780
C -1.4655 -0.4495 -1.9966
H 2.1930 2.1023 2.0758
C -0.7188 -0.5102 0.3114
H 4.2093 1.7550 -0.4811
H 2.7649 2.7750 -0.6693
C -4.0803 -2.0844 0.1625
H 2.6118 0.3948 2.3548
N 2.4904 0.9270 0.3295

Structure: CN(C)c1nc2ccc(C=O)cc2[nH]1

22
C10H7N3O2
C 0.0707 -0.3477 0.7036
C 0.3927 -1.3859 -0.1976
H -0.5872 -1.8820 4.3361
H 0.6669 -3.1168 4.0274
H 0.6348 -1.9658 -2.2579
C 0.3983 -2.0726 3.9201
H 1.1243 -1.4340 4.4159
H -0.5008 1.6981 0.9788
C -0.2613 1.1205 -1.1119
N -0.0206 0.5652 -3.3223
H 0.6459 -2.3552 0.2022
O 0.3976 -1.8206 2.5101
H -0.7932 3.1416 -1.5865
C -0.5713 2.7341 -4.2678
C 0.0681 -0.5657 2.1754
N -0.7456 3.5124 -5.1062
C -0.2616 0.9247 0.2634
C -0.3684 1.8200 -3.1893
O -0.2019 0.2881 2.9845
C 0.3885 -1.1781 -1.5620
C 0.0549 0.0985 -2.0249
N -0.5308 2.2214 -1.8911

Structure: COC(=O)c1ccc2nc(C#N)[nH]c2c1